# Heats of reaction, calculated (isolated molecules, 298.15 K, from a machine-learned potential, ±0.7 kcal/mol)

reaction                                                                                              type                                heat of reaction (kcal/mol)  ΔG (kcal/mol)  log10 K
COC(=O)CCC(C)N[N+](=O)[O-] + chlorine, ClCl = COC(=O)CCC(C)(Cl)N[N+](=O)[O-] + hydrogen chloride, Cl  chlorination of a saturated carbon  -27.3                        -27.4          20.1
COC(=O)CCC(C)N[N+](=O)[O-] + water, O = CC(CCC(=O)O)N[N+](=O)[O-] + methanol, CO                      hydrolysis of the C(=O)-O bond      4.9                          3.0            -2.2
COC(=O)CCC(C)N[N+](=O)[O-] + methane, C = CC(C)N[N+](=O)[O-] + CCC(=O)OC                              exchange of groups with methane     3.7                          0.0            0.0
COC(=O)CCC(C)N[N+](=O)[O-] + chlorine, ClCl = COC(=O)CCC(CCl)N[N+](=O)[O-] + hydrogen chloride, Cl    chlorination of a saturated carbon  -27.7                        -27.8          20.4